Calculated effects of one substituent (gas phase)

Length of the C-C bond

substituent,molecule,length of the C-C bond (Å)
nitro,NC(=O)c1cccc(C(=O)NC[N+](=O)[O-])c1,1.489
methylsulfonyl,CS(=O)(=O)CNC(=O)c1cccc(C(N)=O)c1,1.493
carbamoyl,NC(=O)CNC(=O)c1cccc(C(N)=O)c1,1.494
cyano,N#CCNC(=O)c1cccc(C(N)=O)c1,1.494
chloro,NC(=O)c1cccc(C(=O)NCCl)c1,1.494
hydroxy,NC(=O)c1cccc(C(=O)NCO)c1,1.495
fluoro,NC(=O)c1cccc(C(=O)NCF)c1,1.495
mercapto,NC(=O)c1cccc(C(=O)NCS)c1,1.495
acetoxy,CC(=O)OCNC(=O)c1cccc(C(N)=O)c1,1.495
ethynyl,C#CCNC(=O)c1cccc(C(N)=O)c1,1.495
acetamido,CC(=O)NCNC(=O)c1cccc(C(N)=O)c1,1.496
formyl,NC(=O)c1cccc(C(=O)NCC=O)c1,1.496
trifluoromethyl,NC(=O)c1cccc(C(=O)NCC(F)(F)F)c1,1.496
hydroxymethyl,NC(=O)c1cccc(C(=O)NCCO)c1,1.496
methoxycarbonyl,COC(=O)CNC(=O)c1cccc(C(N)=O)c1,1.496
acetyl,CC(=O)CNC(=O)c1cccc(C(N)=O)c1,1.497
bromo,NC(=O)c1cccc(C(=O)NCBr)c1,1.497
carboxy,NC(=O)c1cccc(C(=O)NCC(=O)O)c1,1.497
methoxy,COCNC(=O)c1cccc(C(N)=O)c1,1.498
isopropyl,CC(C)CNC(=O)c1cccc(C(N)=O)c1,1.498
amino,NCNC(=O)c1cccc(C(N)=O)c1,1.498
methylthio,CSCNC(=O)c1cccc(C(N)=O)c1,1.499
vinyl,C=CCNC(=O)c1cccc(C(N)=O)c1,1.499
aminomethyl,NCCNC(=O)c1cccc(C(N)=O)c1,1.499
H,CNC(=O)c1cccc(C(N)=O)c1,1.499
methyl,CCNC(=O)c1cccc(C(N)=O)c1,1.499
ethyl,CCCNC(=O)c1cccc(C(N)=O)c1,1.499
dimethylamino,CN(C)CNC(=O)c1cccc(C(N)=O)c1,1.500
cyclopropyl,NC(=O)c1cccc(C(=O)NCC2CC2)c1,1.500
tert-butyl,CC(C)(C)CNC(=O)c1cccc(C(N)=O)c1,1.501

Length of the C=O bond

substituent,molecule,length of the C=O bond (Å)
nitro,O=C(NCS)OC[N+](=O)[O-],1.204
fluoro,O=C(NCS)OCF,1.205
bromo,O=C(NCS)OCBr,1.205
chloro,O=C(NCS)OCCl,1.205
trifluoromethyl,O=C(NCS)OCC(F)(F)F,1.206
cyano,N#CCOC(=O)NCS,1.206
acetoxy,CC(=O)OCOC(=O)NCS,1.207
carboxy,O=C(O)COC(=O)NCS,1.207
ethynyl,C#CCOC(=O)NCS,1.208
methoxycarbonyl,COC(=O)COC(=O)NCS,1.208
formyl,O=CCOC(=O)NCS,1.208
benzyl,O=C(NCS)OCCc1ccccc1,1.208
acetyl,CC(=O)COC(=O)NCS,1.209
methylsulfonyl,CS(=O)(=O)COC(=O)NCS,1.209
H,COC(=O)NCS,1.209
tert-butyl,CC(C)(C)COC(=O)NCS,1.209
methylthio,CSCOC(=O)NCS,1.210
methoxy,COCOC(=O)NCS,1.210
vinyl,C=CCOC(=O)NCS,1.210
ethyl,CCCOC(=O)NCS,1.210
phenyl,O=C(NCS)OCc1ccccc1,1.210
isopropyl,CC(C)COC(=O)NCS,1.210
aminomethyl,NCCOC(=O)NCS,1.210
methyl,CCOC(=O)NCS,1.210
cyclopropyl,O=C(NCS)OCC1CC1,1.210
mercapto,O=C(NCS)OCS,1.211
amino,NCOC(=O)NCS,1.211
dimethylamino,CN(C)COC(=O)NCS,1.212
acetamido,CC(=O)NCOC(=O)NCS,1.215
carbamoyl,NC(=O)COC(=O)NCS,1.216
hydroxy,O=C(NCS)OCO,1.216
hydroxymethyl,O=C(NCS)OCCO,1.217